## Reaction enthalpies from bond strengths, computed (gas phase, 298.15 K, bond dissociation enthalpies in kcal/mol, machine-learned potential, ±0.5 kcal/mol)

CC(CCc1ccccc1)N(C)C + O (water) → CC(CO)N(C)C + Cc1ccccc1 (toluene): ΔH 10.6 kcal/mol
  broken: C-C in CC(CCc1ccccc1)N(C)C 78.4, O-H in O (water) 118.6
  formed: C-O in CC(CO)N(C)C 96.9, C-H in Cc1ccccc1 (toluene) 89.5

C=Cc1ccnc(C2CC2)n1 + S (hydrogen sulfide) → Sc1ccnc(C2CC2)n1 + C=C (ethylene): ΔH 6.7 kcal/mol
  broken: C-C in C=Cc1ccnc(C2CC2)n1 111.1, S-H in S (hydrogen sulfide) 90.9
  formed: C-S in Sc1ccnc(C2CC2)n1 84.8, C-H in C=C (ethylene) 110.5

NC(=O)c1ncc(S)cn1 + ClCl (chlorine) → Cl (hydrogen chloride) + NC(=O)c1ncc(S)c(Cl)n1: ΔH -30.7 kcal/mol
  broken: H-C in NC(=O)c1ncc(S)cn1 106.3, Cl-Cl in ClCl (chlorine) 57.8
  formed: H-Cl in Cl (hydrogen chloride) 103.0, C-Cl in NC(=O)c1ncc(S)c(Cl)n1 91.8

CNC(=O)NCC=O + Cl (hydrogen chloride) → O=CCl + CNC(=O)NC: ΔH 4.6 kcal/mol
  broken: C-C in CNC(=O)NCC=O 78.0, Cl-H in Cl (hydrogen chloride) 103.0
  formed: C-Cl in O=CCl 82.9, C-H in CNC(=O)NC 93.5

C#CCC(=O)c1cccc(CC)c1 + CCl (chloromethane) → C (methane) + C#CCC(=O)c1cccc(CCCl)c1: ΔH -4.4 kcal/mol
  broken: H-C in C#CCC(=O)c1cccc(CC)c1 101.8, C-Cl in CCl (chloromethane) 83.6
  formed: H-C in C (methane) 104.7, C-Cl in C#CCC(=O)c1cccc(CCCl)c1 85.1